# Bond dissociation enthalpies (calculated, isolated molecules, 298.15 K, machine-learned potential, ±0.5 kcal/mol)

## [SiH3]C[SiH3]

| bond | radicals formed | bond dissociation enthalpy (kcal/mol) |
| --- | --- | --- |
| C-H | [SiH3][CH][SiH3] + hydrogen atom, [H] | 99.1 |
| Si-H | [SiH2]C[SiH3] + hydrogen atom, [H] | 91.8 |
| C-Si | [SiH3] + [CH2][SiH3] | 87.9 |

## ON=Cc1cc(B(O)O)nnn1

| bond | radicals formed | bond dissociation enthalpy (kcal/mol) |
| --- | --- | --- |
| B-O | O[B]c1cc(C=NO)nnn1 + hydroxyl radical, [OH] | 152.8 |
| O-H | [O]B(O)c1cc(C=NO)nnn1 + hydrogen atom, [H] | 119.0 |
| C-B | ON=Cc1c[c]nnn1 + O[B]O | 113.6 |
| C-H | ON=Cc1[c]c(B(O)O)nnn1 + hydrogen atom, [H] | 112.8 |
| C-H | ON=[C]c1cc(B(O)O)nnn1 + hydrogen atom, [H] | 108.5 |
| C-C | [CH]=NO + OB(O)c1c[c]nnn1 | 104.8 |
| O-H | [O]N=Cc1cc(B(O)O)nnn1 + hydrogen atom, [H] | 82.9 |
| N-O | hydroxyl radical, [OH] + [N]=Cc1cc(B(O)O)nnn1 | 65.1 |

## COC(=O)c1ncncc1N=Cc1ncncn1

| bond | radicals formed | bond dissociation enthalpy (kcal/mol) |
| --- | --- | --- |
| C-H | COC(=O)c1n[c]ncc1N=Cc1ncncn1 + hydrogen atom, [H] | 109.9 |
| C-H | COC(=O)c1ncncc1N=Cc1n[c]ncn1 + hydrogen atom, [H] | 108.4 |
| C-H | COC(=O)c1ncn[c]c1N=Cc1ncncn1 + hydrogen atom, [H] | 107.7 |
| C-C | [CH]=Nc1cncnc1C(=O)OC + [c]1ncncn1 | 100.6 |
| C-O | methoxy radical, C[O] + O=[C]c1ncncc1N=Cc1ncncn1 | 100.3 |
| C-H | COC(=O)c1ncncc1N=[C]c1ncncn1 + hydrogen atom, [H] | 99.6 |
| C-H | [CH2]OC(=O)c1ncncc1N=Cc1ncncn1 + hydrogen atom, [H] | 99.4 |
| C-C | CO[C]=O + [c]1ncncc1N=Cc1ncncn1 | 95.0 |
| C-N | COC(=O)c1[c]cncn1 + [N]=Cc1ncncn1 | 92.3 |
| C-O | methyl radical, [CH3] + [O]C(=O)c1ncncc1N=Cc1ncncn1 | 88.2 |